**Bond lengths and angles of CCC/C=C\C(=O)CS(C)(=O)=O (computed, gas phase, atoms numbered as in the SMILES, hydrogens last)**

bond     length (Å)
C1-C2    1.521
C2-C3    1.532
C3-C4    1.493
C4=C5    1.343
C5-C6    1.471
C6=O7    1.218
C6-C8    1.520
C8-S9    1.784
S9-C10   1.763
S9=O11   1.432
S9=O12   1.434
C1-H13   1.090
C1-H14   1.090
C1-H15   1.089
C2-H16   1.090
C2-H17   1.092
C3-H18   1.088
C3-H19   1.092
C4-H20   1.085
C5-H21   1.082
C8-H22   1.090
C8-H23   1.087
C10-H24  1.088
C10-H25  1.086
C10-H26  1.086

angle       value (degrees)
C1-C2-C3    111.5
C2-C3-C4    111.4
C3-C4-C5    127.3
C4-C5-C6    124.3
C5-C6-O7    124.4
C5-C6-C8    116.5
O7-C6-C8    119.0
C6-C8-S9    111.5
C8-S9-C10   103.8
C8-S9-O11   107.4
C8-S9-O12   107.3
C10-S9-O11  108.5
C10-S9-O12  108.5
O11-S9-O12  120.2